Geometry (calculated, gas phase, Å, at the energy minimum)

36
C14H14F2N2OS3
H -1.241 0.581 -4.111
C -0.931 -0.425 -1.689
C -0.306 -1.962 2.400
F 0.212 -0.775 -4.287
H 1.647 -0.839 -2.216
H 0.370 -2.380 1.667
C 0.996 3.077 -2.057
S -0.497 2.219 -1.811
N 3.141 3.486 -2.376
C -0.243 -3.959 4.017
C -0.192 0.448 -3.844
H -1.096 -4.625 4.142
C 0.031 0.544 -2.336
H -2.565 1.477 2.633
C -1.202 -0.551 -0.382
H 2.686 0.878 -3.597
C -1.719 -0.341 3.325
C 2.277 2.516 -2.328
C -0.909 -0.670 2.270
S -0.584 0.430 0.934
H -1.886 -1.327 -0.064
C 2.579 1.074 -2.532
H -2.030 1.537 4.313
C 1.477 0.199 -1.930
H 0.277 -3.899 4.972
F 0.536 1.367 -4.522
S -1.737 -1.624 4.474
H -3.512 0.679 3.896
C -2.503 0.908 3.558
N 1.101 4.371 -1.947
H 1.519 0.248 -0.843
C -0.668 -2.608 3.542
H 0.432 -4.404 3.290
H -1.426 -1.120 -2.357
H 3.529 0.830 -2.060
O 2.437 4.637 -2.144

Structure: Cc1cc(S/C=C\[C@]2(C(F)F)CCc3nonc3S2)c(C)s1

40
C13H16BN5O4S
H -1.644 2.561 -0.755
O 2.050 -2.085 -3.627
H 0.613 -0.674 -1.100
S -2.575 -0.372 -1.289
N -0.472 -3.127 -3.166
C -1.452 -1.341 1.036
H 1.277 -2.665 -3.749
C -0.576 -2.412 3.133
B 1.771 2.574 2.298
C -1.538 -0.260 0.148
N 1.847 -1.287 -2.529
C 0.016 -0.064 2.463
N -1.748 -3.417 -3.340
H 2.334 0.749 2.735
H -0.767 -2.092 4.157
C -0.849 0.909 0.411
O 2.164 3.882 2.268
H 1.943 1.064 -1.807
H 0.655 3.804 0.247
H -2.014 -2.243 0.831
N -2.620 -2.635 -2.726
H 0.556 0.026 3.397
O 1.503 1.572 -1.119
C -0.496 -2.046 -2.377
H -2.041 -4.203 -3.893
H 3.033 3.990 2.656
C -0.068 1.001 1.575
N 0.532 2.251 1.667
C -1.853 -1.738 -2.106
H 0.421 -2.853 3.107
H 0.318 2.943 -2.124
H -1.294 -3.187 2.877
C -0.671 -1.253 2.180
C 0.694 -1.322 -1.960
H -0.874 3.727 1.136
H -0.202 1.257 -2.268
C -0.691 2.181 -0.388
C 0.232 1.993 -1.587
C -0.089 3.132 0.666
O 2.574 1.657 2.924

Structure: Cc1cc(Sc2n[nH]nc2/C=N\O)c2c(c1)N(B(O)O)C[C@H]2CO

33
C12H9BF2N2O7
H 1.214 3.516 1.408
C -1.421 0.291 2.965
F 0.785 -3.337 -1.568
C -0.294 2.005 1.672
H -0.289 -2.361 0.152
C -0.341 -0.350 0.910
H -1.244 -1.790 -4.522
C 0.129 3.429 1.467
O -0.881 -1.727 -3.636
C 1.099 0.314 -1.342
H -1.313 2.359 3.511
C 0.010 -1.341 -0.030
N -2.192 -0.005 4.153
H -0.215 4.047 2.293
H 2.008 -2.712 -4.508
F 2.477 -2.141 -2.260
O 1.607 0.105 -3.580
N 1.810 0.743 -2.552
B 0.422 -2.085 -3.589
C 0.726 -1.036 -1.162
O -2.477 0.904 4.909
O 2.531 1.722 -2.475
C -1.098 -0.713 2.069
O -1.437 -1.992 2.193
H 1.130 2.304 -0.637
O -2.535 -1.182 4.352
C -1.021 1.635 2.765
O 1.080 -2.538 -4.680
C 0.798 1.297 -0.438
H -0.286 3.837 0.545
C 1.103 -2.127 -2.134
H -1.940 -2.063 3.029
C 0.054 0.993 0.721

Structure: Cc1cc([N+](=O)[O-])c(O)c2cc(C(F)(F)B(O)O)c([N+](=O)[O-])cc12

30
C9H9N7O4S
O 1.533 -0.797 4.536
H 2.895 1.712 -0.480
C -0.674 -0.525 1.861
H 3.815 0.569 0.503
H -3.367 0.671 2.679
C 1.665 0.129 1.923
C 2.961 0.672 -0.163
C -0.643 -0.412 0.481
H 3.122 0.077 -1.058
N 0.604 0.098 -1.586
N 0.697 0.183 -4.299
H 0.783 0.265 -6.431
O -1.717 -2.084 3.618
H -1.778 0.507 -6.236
C 0.497 -0.236 2.565
N -2.931 0.037 3.331
C 1.702 0.253 0.535
C 0.217 0.283 -5.516
N -1.563 0.400 -4.211
H -1.518 -0.672 -0.096
N -1.124 0.415 -5.480
H -2.375 0.481 4.049
O -2.984 -1.601 1.526
C 0.523 -0.006 -0.170
N 0.557 -0.276 4.032
O -0.350 0.271 4.647
S -2.153 -1.187 2.605
H 2.550 0.314 2.515
N -0.513 0.198 -2.140
C -0.431 0.260 -3.539

Structure: Cc1cc([N+](=O)[O-])c(S(N)(=O)=O)cc1/N=N/c1nc[nH]n1

28
C10H9N5O3S
C -0.773 0.651 -1.807
C 1.716 0.402 3.383
N -3.706 -0.870 -0.059
C -1.304 -1.327 0.127
C -2.078 0.378 -1.416
H 2.142 0.950 0.228
N 1.510 -1.789 3.148
C -0.494 1.689 -2.855
C 1.464 -1.149 1.992
C -2.318 -0.597 -0.459
N 1.589 0.210 2.085
O -4.588 -0.215 -0.595
H -2.911 0.912 -1.848
O -3.891 -1.732 0.786
N 1.685 -0.774 4.023
C 0.008 -1.043 -0.248
S 1.316 -2.011 0.475
H 1.831 1.349 3.880
H 1.748 -0.965 5.007
O 2.062 -0.040 -2.765
H -1.527 -2.092 0.855
C 0.276 -0.062 -1.203
H -0.080 1.223 -3.747
N 2.418 0.943 -0.746
H -1.406 2.219 -3.119
H 0.240 2.413 -2.501
H 3.388 1.077 -0.973
C 1.683 0.250 -1.646

Structure: Cc1cc([N+](=O)[O-])cc(Sc2nc[nH]n2)c1C(N)=O

23
C9H9F2NO2
H -2.727 0.269 0.209
H 1.646 1.914 -0.780
H 1.669 -1.761 -0.710
C 0.705 -1.315 -0.508
C 0.614 0.068 -0.355
H -0.159 2.523 0.884
C -0.780 2.150 0.072
C 1.868 0.894 -0.472
H -1.815 2.403 0.290
F 3.044 -0.269 1.210
C -0.412 -2.129 -0.401
H -0.355 -3.200 -0.515
F 1.889 1.482 1.818
H 2.533 0.463 -1.221
O -2.692 -3.566 -0.160
C -1.754 -0.152 0.011
C 2.654 0.971 0.816
H 3.547 1.590 0.732
C -0.630 0.663 -0.092
O -3.894 -1.798 0.184
N -2.830 -2.359 -0.031
H -0.493 2.679 -0.838
C -1.628 -1.522 -0.142

Structure: Cc1cc([N+](=O)[O-])ccc1CC(F)F